Computed tautomers (isolated molecules, 298.15 K, ±0.02 eV)

tautomer A	tautomer B	ΔH (A to B) (eV)	ΔG (A to B) (eV)
CC(=O)NCN(C)C(=O)CCl	CC(O)=NCN(C)C(O)=CCl	1.494	1.549
CC(=O)NCN(C)C(=O)CCl	CC(=O)NCN(C)C(O)=CCl	0.874	0.889
CC(=O)NCN(C)C(=O)CCl	C=C(O)NCN(C)C(O)=CCl	2.017	2.066
CC(=O)NCN(C)C(=O)CCl	C=C(O)NCN(C)C(=O)CCl	1.131	1.190
CC(=O)NCN(C)C(=O)CF	CC(O)=NCN(C)C(=O)CF	0.462	0.525
CC(=O)NCN(C)C(=O)CF	C=C(O)NCN(C)C(O)=CF	2.166	2.208
CC(=O)NCN(C)C(=O)CF	CC(=O)NCN(C)C(O)=CF	1.059	1.105
CC(=O)NCN(C)C(=O)CF	CC(O)=NCN(C)C(O)=CF	1.591	1.648
CC(=O)NCN(C)C(=O)CS	CC(O)=NCN(C)C(O)C=S	1.725	1.801
CC(=O)NCN(C)C(=O)CS	CC(O)=NCN(C)C(=O)CS	0.622	0.652